**Bonds broken and formed (calculated, isolated molecules, 298.15 K, bond dissociation enthalpies in kJ/mol, from a machine-learned potential, ±2 kJ/mol)**

CSc1cc(CN)no1 + CCl → CSc1cc(C)no1 + NCCl: ΔH -29.1 kJ/mol
  broken: C-C in CSc1cc(CN)no1 422.7, C-Cl in CCl 349.7
  formed: C-C in CSc1cc(C)no1 458.7, C-Cl in NCCl 342.8

CSc1cc(CN)on1 + CCl → CCc1cc(SC)no1 + NCl: ΔH 73.0 kJ/mol
  broken: C-N in CSc1cc(CN)on1 306.4, C-Cl in CCl 349.7
  formed: C-C in CCc1cc(SC)no1 326.7, N-Cl in NCl 256.4